Conformers (computed, isolated molecules, atoms numbered as in the SMILES, hydrogens last, from a machine-learned potential, ±0.4 kJ/mol)

O[C@@H](c1csc(S)c1)c1ccc2nnccc2c1OC(F)(F)F

| conformer | shape | relative energy (kJ/mol) |
| --- | --- | --- |
| 1 | H24-O1-C2-C3 173°; O1-C2-C3-C4 -1°; S5-C6-S7-H27 -81°; O1-C2-C9-C10 -64°; C17-C18-O19-C20 93° | 0.0 |
| 2 | H24-O1-C2-C3 173°; O1-C2-C3-C4 0°; S5-C6-S7-H27 78°; O1-C2-C9-C10 -63°; C17-C18-O19-C20 93° | 0.0 |
| 3 | H24-O1-C2-C3 63°; O1-C2-C3-C4 15°; S5-C6-S7-H27 80°; O1-C2-C9-C10 -38°; C17-C18-O19-C20 90° | 5.3 |
| 4 | H24-O1-C2-C3 43°; O1-C2-C3-C4 72°; S5-C6-S7-H27 83°; O1-C2-C9-C10 -27°; C17-C18-O19-C20 -82° | 11.0 |
| 5 | H24-O1-C2-C3 62°; O1-C2-C3-C4 17°; S5-C6-S7-H27 -179°; O1-C2-C9-C10 -38°; C17-C18-O19-C20 90° | 12.5 |

O[C@@H](c1ncc[nH]1)[C@@H]1OCO[C@@H]2CCNC[C@@H]12

| conformer | shape | relative energy (kJ/mol) |
| --- | --- | --- |
| 1 | H18-O1-C2-C3 13°; O1-C2-C3-N4 -14°; O1-C2-C8-O9 177°; hydrogen bond O1-H···N4 2.04 Å; hydrogen bond N7-H···O9 2.16 Å | 0.0 |
| 2 | H18-O1-C2-C3 -95°; O1-C2-C3-N4 -169°; O1-C2-C8-O9 -52°; hydrogen bond O1-H···O9 2.07 Å | 8.8 |

O[C@@H](c1ncc[nH]1)[C@@H]1OCO[C@H]2CCNC[C@H]12

| conformer | shape | relative energy (kJ/mol) |
| --- | --- | --- |
| 1 | H18-O1-C2-C3 16°; O1-C2-C3-N4 -21°; O1-C2-C8-O9 -177°; C2 on C8 axial; C13 on C12 equatorial; C16 on C17 equatorial; O11 on C12 equatorial; C8 on C17 equatorial; hydrogen bond O1-H···N4 2.03 Å; hydrogen bond N7-H···O9 2.10 Å | 0.0 |
| 2 | H18-O1-C2-C3 -98°; O1-C2-C3-N4 -170°; O1-C2-C8-O9 -52°; C2 on C8 axial; C13 on C12 equatorial; C16 on C17 equatorial; O11 on C12 equatorial; C8 on C17 equatorial; hydrogen bond O1-H···O9 2.09 Å | 4.3 |
| 3 | H18-O1-C2-C3 9°; O1-C2-C3-N4 -4°; O1-C2-C8-O9 81°; C2 on C8 axial; C13 on C12 equatorial; C16 on C17 equatorial; O11 on C12 equatorial; C8 on C17 equatorial; hydrogen bond O1-H···N4 2.03 Å | 9.7 |
| 4 | H18-O1-C2-C3 177°; O1-C2-C3-N4 168°; O1-C2-C8-O9 67° | 13.0 |